Conformers (computed, isolated molecules, atoms numbered as in the SMILES, hydrogens last, from a machine-learned potential, ±0.4 kJ/mol)

CNC#C[C@H]1CC[C@@H](OC)CC1:

{"conformer": "1", "shape": "C7-C8-O9-C10 -73°; C4 on C5 axial; O9 on C8 equatorial", "energy_above_the_lowest_kj_per_mol": 0.0}
{"conformer": "2", "shape": "C7-C8-O9-C10 -68°; C4 on C5 equatorial; O9 on C8 axial", "energy_above_the_lowest_kj_per_mol": 0.0}
{"conformer": "3", "shape": "C7-C8-O9-C10 -164°; C4 on C5 axial; O9 on C8 equatorial", "energy_above_the_lowest_kj_per_mol": 0.0}
{"conformer": "4", "shape": "C7-C8-O9-C10 68°; C4 on C5 axial; O9 on C8 equatorial", "energy_above_the_lowest_kj_per_mol": 7.8}
{"conformer": "5", "shape": "C7-C8-O9-C10 -160°", "energy_above_the_lowest_kj_per_mol": 22.7}

CNC#C[C@H]1CC[C@H](OC)CC1:

{"conformer": "1", "shape": "C7-C8-O9-C10 164°; C4 on C5 equatorial; O9 on C8 equatorial", "energy_above_the_lowest_kj_per_mol": 0.0}
{"conformer": "2", "shape": "C7-C8-O9-C10 74°; C4 on C5 equatorial; O9 on C8 equatorial", "energy_above_the_lowest_kj_per_mol": 0.0}
{"conformer": "3", "shape": "C7-C8-O9-C10 164°; C4 on C5 equatorial; O9 on C8 equatorial", "energy_above_the_lowest_kj_per_mol": 0.1}
{"conformer": "4", "shape": "C7-C8-O9-C10 -62°; C4 on C5 equatorial; O9 on C8 equatorial", "energy_above_the_lowest_kj_per_mol": 8.7}
{"conformer": "5", "shape": "C7-C8-O9-C10 159°", "energy_above_the_lowest_kj_per_mol": 23.0}

CNC#CC[P@@](C)NCS(=O)(=O)c1snnc1OCc1nnon1:

{"conformer": "1", "shape": "C4-C5-P6-C7 -45°; C5-P6-N8-C9 -60°; P6-N8-C9-S10 133°; N8-C9-S10-O11 -172°; C9-S10-C13-S14 86°; hydrogen bond N2-H···N21 2.29 Å", "energy_above_the_lowest_kj_per_mol": 0.0}
{"conformer": "2", "shape": "C4-C5-P6-C7 -175°; C5-P6-N8-C9 -58°; P6-N8-C9-S10 171°; N8-C9-S10-O11 -177°; C9-S10-C13-S14 121°", "energy_above_the_lowest_kj_per_mol": 5.7}
{"conformer": "3", "shape": "C4-C5-P6-C7 74°; C5-P6-N8-C9 123°; P6-N8-C9-S10 104°; N8-C9-S10-O11 -174°; C9-S10-C13-S14 121°", "energy_above_the_lowest_kj_per_mol": 8.2}
{"conformer": "4", "shape": "C4-C5-P6-C7 -156°; C5-P6-N8-C9 99°; P6-N8-C9-S10 138°; N8-C9-S10-O11 -55°; C9-S10-C13-S14 -129°", "energy_above_the_lowest_kj_per_mol": 18.1}
{"conformer": "5", "shape": "C4-C5-P6-C7 68°; C5-P6-N8-C9 -63°; P6-N8-C9-S10 109°; N8-C9-S10-O11 164°; C9-S10-C13-S14 -120°", "energy_above_the_lowest_kj_per_mol": 21.8}

CNC#CNC(=O)c1nc(C(=O)OC(F)F)c(Cl)nc1N:

{"conformer": "1", "shape": "C4-N5-C6-O7 0°; N5-C6-C8-N9 0°; N9-C10-C11-O12 -180°; C10-C11-O13-C14 -179°; C11-O13-C14-F15 -87°; hydrogen bond N21-H···O7 1.93 Å", "energy_above_the_lowest_kj_per_mol": 0.0}
{"conformer": "2", "shape": "C4-N5-C6-O7 0°; N5-C6-C8-N9 -2°; N9-C10-C11-O12 31°; C10-C11-O13-C14 -178°; C11-O13-C14-F15 86°; hydrogen bond N21-H···O7 1.93 Å", "energy_above_the_lowest_kj_per_mol": 6.0}
{"conformer": "3", "shape": "C4-N5-C6-O7 0°; N5-C6-C8-N9 2°; N9-C10-C11-O12 -32°; C10-C11-O13-C14 178°; C11-O13-C14-F15 -157°; hydrogen bond N21-H···O7 1.93 Å", "energy_above_the_lowest_kj_per_mol": 6.5}
{"conformer": "4", "shape": "C4-N5-C6-O7 -167°; N5-C6-C8-N9 23°; N9-C10-C11-O12 160°; C10-C11-O13-C14 177°; C11-O13-C14-F15 156°; hydrogen bond N21-H···O7 1.94 Å", "energy_above_the_lowest_kj_per_mol": 20.0}

CNC#CO[C@@H]1CCNC[C@@H]1C(C)(C)C:

{"conformer": "1", "shape": "C4-O5-C6-C7 -72°; C10-C11-C12-C13 -44°; O5 on C6 axial; C12 on C11 equatorial", "energy_above_the_lowest_kj_per_mol": 0.0}
{"conformer": "2", "shape": "C4-O5-C6-C7 -73°; C10-C11-C12-C13 -44°; O5 on C6 axial; C12 on C11 equatorial", "energy_above_the_lowest_kj_per_mol": 0.6}
{"conformer": "3", "shape": "C4-O5-C6-C7 -75°; C10-C11-C12-C13 167°", "energy_above_the_lowest_kj_per_mol": 21.8}
{"conformer": "4", "shape": "C4-O5-C6-C7 -70°; C10-C11-C12-C13 -50°", "energy_above_the_lowest_kj_per_mol": 23.5}
{"conformer": "5", "shape": "C4-O5-C6-C7 -68°; C10-C11-C12-C13 -88°; O5 on C6 equatorial; C12 on C11 axial", "energy_above_the_lowest_kj_per_mol": 25.1}

CNC#Cc1cccc([P@@](C)[C@@H](S)C(N)=O)c1:

{"conformer": "1", "shape": "C8-C9-P10-C11 178°; C9-P10-C12-S13 -176°; P10-C12-S13-H29 97°; P10-C12-C14-N15 92°; C12-C14-N15-H30 -19°", "energy_above_the_lowest_kj_per_mol": 0.0}
{"conformer": "2", "shape": "C8-C9-P10-C11 177°; C9-P10-C12-S13 -176°; P10-C12-S13-H29 96°; P10-C12-C14-N15 93°; C12-C14-N15-H30 -19°", "energy_above_the_lowest_kj_per_mol": 0.0}
{"conformer": "3", "shape": "C8-C9-P10-C11 176°; C9-P10-C12-S13 -175°; P10-C12-S13-H29 95°; P10-C12-C14-N15 94°; C12-C14-N15-H30 -166°", "energy_above_the_lowest_kj_per_mol": 0.0}
{"conformer": "4", "shape": "C8-C9-P10-C11 -1°; C9-P10-C12-S13 -176°; P10-C12-S13-H29 96°; P10-C12-C14-N15 94°; C12-C14-N15-H30 -19°", "energy_above_the_lowest_kj_per_mol": 0.4}
{"conformer": "5", "shape": "C8-C9-P10-C11 -5°; C9-P10-C12-S13 -174°; P10-C12-S13-H29 95°; P10-C12-C14-N15 95°; C12-C14-N15-H30 -167°", "energy_above_the_lowest_kj_per_mol": 0.4}